Bond dissociation enthalpies, computed (isolated molecules, 298.15 K, some bonds left out, ±0.02 eV)

**C[Si](C)(C)C1CCC(C2CC2)CC1**

bond,radicals formed,bond dissociation enthalpy (eV)
C-H,C[Si](C)(C)C1CCC(C2[CH]C2)CC1 + [H],4.717
C-H,C[Si](C)(C)C1CCC([C]2CC2)CC1 + [H],4.617
C-H,[CH2][Si](C)(C)C1CCC(C2CC2)CC1 + [H],4.389
C-H,C[Si](C)(C)C1C[CH]C(C2CC2)CC1 + [H],4.305
C-C,C[Si](C)(C)C1CC[CH]CC1 + [CH]1CC1,4.266
C-H,C[Si](C)(C)C1[CH]CC(C2CC2)CC1 + [H],4.262
C-H,C[Si](C)(C)C1CC[C](C2CC2)CC1 + [H],4.174
C-H,C[Si](C)(C)[C]1CCC(C2CC2)CC1 + [H],4.098
C-Si,[CH3] + C[Si](C)C1CCC(C2CC2)CC1,4.023
C-Si,C[Si](C)C + [CH]1CCC(C2CC2)CC1,3.789

**CC(=O)N1CC([N+](=O)[O-])CC1=O**

bond,radicals formed,bond dissociation enthalpy (eV)
C-N,C[C]=O + O=C1CC([N+](=O)[O-])C[N]1,4.316
C-H,[CH2]C(=O)N1CC([N+](=O)[O-])CC1=O + [H],4.246
C-H,CC(=O)N1CC([N+](=O)[O-])[CH]C1=O + [H],4.190
C-H,CC(=O)N1C[C]([N+](=O)[O-])CC1=O + [H],4.098
C-H,CC(=O)N1[CH]C([N+](=O)[O-])CC1=O + [H],4.065
C-C,[CH3] + O=[C]N1CC([N+](=O)[O-])CC1=O,4.010
C-N,CC(=O)N1C[CH]CC1=O + O=[N+][O-],2.503

**NC(=O)C1=CCC1**

bond,radicals formed,bond dissociation enthalpy (eV)
N-H,[NH]C(=O)C1=CCC1 + [H],4.818
C-H,NC(=O)C1=[C]CC1 + [H],4.805
C-C,N[C]=O + [C]1=CCC1,4.373
C-N,[NH2] + O=[C]C1=CCC1,4.240
C-H,NC(=O)C1=CC[CH]1 + [H],4.002
C-H,NC(=O)C1=C[CH]C1 + [H],3.838

**CC1CC(C=NO)N1**

bond,radicals formed,bond dissociation enthalpy (eV)
C-H,CC1CC([C]=NO)N1 + [H],4.531
C-H,CC1[CH]C(C=NO)N1 + [H],4.465
C-H,[CH2]C1CC(C=NO)N1 + [H],4.415
N-H,CC1CC(C=NO)[N]1 + [H],4.160
C-H,C[C]1CC(C=NO)N1 + [H],4.066
C-C,CC1C[CH]N1 + [CH]=NO,4.050
C-C,[CH3] + ON=CC1C[CH]N1,3.776
O-H,CC1CC(C=N[O])N1 + [H],3.642
C-H,CC1C[C](C=NO)N1 + [H],3.454
N-O,CC1CC(C=[N])N1 + [OH],2.681

**CC(=O)Oc1cc(C(=O)O)[nH]n1**

bond,radicals formed,bond dissociation enthalpy (eV)
C-H,CC(=O)Oc1[c]c(C(=O)O)[nH]n1 + [H],5.290
C-C,CC(=O)Oc1c[c][nH]n1 + O=[C]O,4.928
O-H,CC(=O)Oc1cc(C([O])=O)[nH]n1 + [H],4.871
C-O,CC(=O)Oc1cc([C]=O)[nH]n1 + [OH],4.801
N-H,CC(=O)OC1=N[N]C(C(=O)O)=C1 + [H],4.626
C-O,CC([O])=O + O=C(O)c1c[c]n[nH]1,4.528
C-H,[CH2]C(=O)Oc1cc(C(=O)O)[nH]n1 + [H],4.264
C-C,[CH3] + O=[C]Oc1cc(C(=O)O)[nH]n1,4.114
C-O,C[C]=O + [O]c1cc(C(=O)O)[nH]n1,3.291

**CC(=O)NCC(=O)CP(C)(C)=O**

bond,radicals formed,bond dissociation enthalpy (eV)
N-H,CC(=O)[N]CC(=O)CP(C)(C)=O + [H],4.843
C-H,[CH2]P(C)(=O)CC(=O)CNC(C)=O + [H],4.477
C-N,C[C]=O + CP(C)(=O)CC(=O)C[NH],4.339
C-H,CC(=O)NCC(=O)[CH]P(C)(C)=O + [H],4.326
C-H,[CH2]C(=O)NCC(=O)CP(C)(C)=O + [H],4.263
C-N,CC([NH])=O + [CH2]C(=O)CP(C)(C)=O,4.083
C-C,CC(=O)NC[C]=O + [CH2]P(C)(C)=O,3.949
C-C,[CH3] + CP(C)(=O)CC(=O)CN[C]=O,3.888
C-P,CC(=O)NCC(=O)C[P](C)=O + [CH3],3.884
C-H,CC(=O)N[CH]C(=O)CP(C)(C)=O + [H],3.667
C-C,[CH2]NC(C)=O + CP(C)(=O)C[C]=O,3.629
C-P,[CH2]C(=O)CNC(C)=O + C[P](C)=O,3.626

**O=NC(CC(=O)O)CC1CC1**

bond,radicals formed,bond dissociation enthalpy (eV)
O-H,[O]C(=O)CC(CC1CC1)N=O + [H],4.782
C-O,O=[C]CC(CC1CC1)N=O + [OH],4.771
C-H,O=NC(CC(=O)O)CC1[CH]C1 + [H],4.727
C-H,O=NC(C[C]1CC1)CC(=O)O + [H],4.618
C-H,O=NC([CH]C(=O)O)CC1CC1 + [H],4.156
C-H,O=NC([CH]C1CC1)CC(=O)O + [H],4.129
C-C,[CH2]C(CC1CC1)N=O + O=[C]O,3.940
C-H,O=N[C](CC(=O)O)CC1CC1 + [H],2.987
C-C,O=N[CH]CC(=O)O + [CH2]C1CC1,2.513
C-C,O=N[CH]CC1CC1 + [CH2]C(=O)O,2.426
C-N,[N]=O + O=C(O)C[CH]CC1CC1,1.767

**CC(C)(C)c1ccc(C(=O)O)cn1**

bond,radicals formed,bond dissociation enthalpy (eV)
C-H,CC(C)(C)c1c[c]c(C(=O)O)cn1 + [H],4.905
C-H,CC(C)(C)c1[c]cc(C(=O)O)cn1 + [H],4.862
O-H,CC(C)(C)c1ccc(C([O])=O)cn1 + [H],4.776
C-O,CC(C)(C)c1ccc([C]=O)cn1 + [OH],4.760
C-H,CC(C)(C)c1ccc(C(=O)O)[c]n1 + [H],4.661
C-C,CC(C)(C)c1cc[c]cn1 + O=[C]O,4.660
C-H,[CH2]C(C)(C)c1ccc(C(=O)O)cn1 + [H],4.449
C-C,C[C](C)C + O=C(O)c1cc[c]nc1,4.197
C-C,[CH3] + C[C](C)c1ccc(C(=O)O)cn1,3.252